Computed vibrations (isolated molecules, harmonic)

C=Cc1ncc(C(C)(C)C)cn1, C10H14N2:

Harmonic vibrations (cm^-1): 45, 65, 115, 160, 206, 243, 248, 277, 318, 331, 332, 355, 409, 413, 446, 487, 547, 552, 657, 660, 683, 825, 848, 868, 947, 957, 960, 964, 967, 998, 1024, 1042, 1053, 1055, 1056, 1157, 1205, 1248, 1250, 1274, 1316, 1319, 1338, 1398, 1402, 1419, 1432, 1440, 1484, 1488, 1491, 1496, 1512, 1514, 1527, 1583, 1631, 1682, 3029, 3030, 3034, 3107, 3108, 3110, 3114, 3114, 3116, 3160, 3161, 3188, 3198, 3258
Zero-point energy: 582.9 kJ/mol
Entropy at 298.15 K (vibrations below 60 cm^-1 counted as 60): 443.3 J/(mol K)
Rotational constants (GHz): 2.475, 0.508, 0.464

N[C@H]1CCC[C@H]2C[C@@H](C/C=N/O)CCNC[C@]21CCO, C15H29N3O2:

Harmonic vibrations (cm^-1): 25, 37, 59, 75, 112, 131, 148, 156, 164, 178, 201, 218, 237, 249, 263, 268, 300, 308, 314, 331, 349, 361, 365, 398, 411, 417, 424, 426, 445, 480, 503, 515, 549, 592, 611, 647, 709, 756, 782, 793, 825, 839, 858, 865, 882, 900, 921, 930, 948, 964, 969, 980, 995, 997, 1022, 1038, 1057, 1063, 1073, 1086, 1096, 1107, 1121, 1131, 1142, 1150, 1167, 1176, 1193, 1209, 1218, 1234, 1244, 1251, 1271, 1278, 1281, 1286, 1307, 1312, 1320, 1322, 1335, 1351, 1356, 1359, 1367, 1374, 1379, 1383, 1392, 1395, 1408, 1409, 1419, 1424, 1432, 1441, 1455, 1474, 1481, 1484, 1488, 1491, 1495, 1498, 1500, 1506, 1511, 1528, 1641, 1700, 2925, 2968, 2995, 2998, 3007, 3014, 3019, 3024, 3026, 3028, 3029, 3035, 3038, 3051, 3054, 3055, 3068, 3069, 3077, 3086, 3089, 3096, 3123, 3153, 3512, 3558, 3611, 3845, 3856
Zero-point energy: 1167.7 kJ/mol
Entropy at 298.15 K (vibrations below 60 cm^-1 counted as 60): 602.7 J/(mol K)
Rotational constants (GHz): 0.449, 0.235, 0.186

N[C@H]1CCC[C@H]2C[C@@H](C/C=N/O)CCNC[C@@]21CCO, C15H29N3O2:

Harmonic vibrations (cm^-1): 28, 39, 58, 72, 85, 129, 142, 164, 174, 187, 203, 213, 228, 247, 269, 275, 295, 302, 325, 339, 348, 367, 381, 394, 403, 430, 447, 469, 488, 503, 546, 553, 583, 601, 624, 678, 760, 786, 824, 834, 843, 862, 871, 884, 892, 900, 928, 943, 952, 963, 974, 988, 992, 1028, 1034, 1035, 1052, 1061, 1088, 1094, 1102, 1111, 1120, 1123, 1139, 1158, 1160, 1173, 1191, 1195, 1217, 1222, 1240, 1252, 1259, 1281, 1285, 1294, 1304, 1311, 1321, 1322, 1346, 1354, 1358, 1372, 1373, 1377, 1383, 1386, 1393, 1400, 1406, 1408, 1416, 1422, 1432, 1441, 1478, 1482, 1483, 1486, 1488, 1493, 1494, 1502, 1504, 1512, 1515, 1526, 1658, 1701, 2973, 2980, 2999, 3000, 3004, 3009, 3012, 3013, 3017, 3020, 3026, 3030, 3031, 3060, 3064, 3064, 3066, 3075, 3078, 3080, 3096, 3110, 3122, 3126, 3493, 3523, 3546, 3574, 3848
Zero-point energy: 1169.9 kJ/mol
Entropy at 298.15 K (vibrations below 60 cm^-1 counted as 60): 601.0 J/(mol K)
Rotational constants (GHz): 0.551, 0.185, 0.162

CN(C)[C@H]1CCC=C1C(=O)O, C8H13NO2:

Harmonic vibrations (cm^-1): 72, 80, 116, 157, 200, 236, 246, 267, 291, 356, 393, 412, 443, 535, 582, 630, 726, 755, 814, 844, 898, 920, 943, 954, 970, 1021, 1065, 1070, 1078, 1123, 1134, 1168, 1204, 1223, 1234, 1278, 1288, 1309, 1325, 1341, 1360, 1406, 1446, 1472, 1487, 1491, 1497, 1504, 1512, 1514, 1529, 1690, 1813, 2984, 2997, 3010, 3034, 3068, 3086, 3089, 3090, 3121, 3130, 3132, 3216, 3249
Zero-point energy: 542.1 kJ/mol
Entropy at 298.15 K (vibrations below 60 cm^-1 counted as 60): 424.3 J/(mol K)
Rotational constants (GHz): 1.391, 1.068, 0.695

N[C@H]1CC[C@@H](C(F)(F)F)[C@@H](N)CN1, C7H14F3N3:

Harmonic vibrations (cm^-1): 55, 79, 95, 152, 202, 224, 236, 250, 298, 313, 321, 341, 368, 399, 440, 479, 516, 559, 578, 591, 689, 713, 772, 795, 827, 859, 870, 896, 930, 943, 971, 1002, 1054, 1082, 1087, 1127, 1138, 1152, 1183, 1192, 1218, 1224, 1258, 1272, 1299, 1318, 1342, 1354, 1369, 1374, 1395, 1407, 1416, 1424, 1433, 1481, 1492, 1503, 1508, 1640, 1664, 2979, 3003, 3031, 3048, 3056, 3060, 3100, 3102, 3110, 3487, 3514, 3554, 3573, 3612
Zero-point energy: 600.5 kJ/mol
Entropy at 298.15 K (vibrations below 60 cm^-1 counted as 60): 456.9 J/(mol K)
Rotational constants (GHz): 1.406, 0.523, 0.454

COc1ccc([C@H]2C(=O)NC(=O)[C@H]2B(O)O)cc1, C11H12BNO5:

Harmonic vibrations (cm^-1): 23, 42, 52, 74, 90, 112, 146, 150, 178, 203, 252, 269, 316, 348, 375, 385, 421, 431, 444, 529, 531, 544, 561, 608, 622, 640, 648, 672, 696, 732, 762, 767, 788, 821, 827, 840, 882, 908, 950, 972, 973, 1028, 1031, 1053, 1083, 1118, 1133, 1171, 1183, 1200, 1210, 1214, 1218, 1226, 1260, 1285, 1310, 1339, 1360, 1367, 1380, 1393, 1457, 1459, 1480, 1507, 1517, 1556, 1631, 1665, 1776, 1836, 3011, 3023, 3092, 3112, 3160, 3161, 3184, 3208, 3222, 3622, 3697, 3851
Zero-point energy: 606.3 kJ/mol
Entropy at 298.15 K (vibrations below 60 cm^-1 counted as 60): 535.4 J/(mol K)
Rotational constants (GHz): 0.696, 0.275, 0.233